Calculated conformers (isolated molecules, atoms numbered as in the SMILES, hydrogens last, ±0.1 kcal/mol)

Cc1ccc(C(C)(C)C)cc1Oc1ccc(C=O)nc1N

conformer: shape | relative energy (kcal/mol)
- 1: C4-C5-C6-C7 -1°; C10-C11-O12-C13 106°; C11-O12-C13-C14 -13°; C15-C16-C17-O18 0°; N19-C20-N21-H40 -19° | 0.00
- 2: C4-C5-C6-C7 -180°; C10-C11-O12-C13 -103°; C11-O12-C13-C14 12°; C15-C16-C17-O18 0°; N19-C20-N21-H40 19° | 0.01
- 3: C4-C5-C6-C7 122°; C10-C11-O12-C13 100°; C11-O12-C13-C14 -6°; C15-C16-C17-O18 0°; N19-C20-N21-H40 19° | 0.07
- 4: C4-C5-C6-C7 59°; C10-C11-O12-C13 96°; C11-O12-C13-C14 -3°; C15-C16-C17-O18 0°; N19-C20-N21-H40 160° | 0.10
- 5: C4-C5-C6-C7 1°; C10-C11-O12-C13 20°; C11-O12-C13-C14 -116°; C15-C16-C17-O18 0°; N19-C20-N21-H40 153° | 0.85

Br[C@@H](CCOc1ccccc1)c1ccncc1

- 1: Br1-C2-C3-C4 -179°; C2-C3-C4-O5 57°; C3-C4-O5-C6 -175°; C4-O5-C6-C7 179°; Br1-C2-C12-C13 131° | 0.00
- 2: Br1-C2-C3-C4 -65°; C2-C3-C4-O5 -61°; C3-C4-O5-C6 180°; C4-O5-C6-C7 -3°; Br1-C2-C12-C13 -69° | 0.53
- 3: Br1-C2-C3-C4 -177°; C2-C3-C4-O5 54°; C3-C4-O5-C6 74°; C4-O5-C6-C7 9°; Br1-C2-C12-C13 127° | 1.51